## Geometry and vibrations (computed, isolated molecules, Å, at the energy minimum)

### C#CCSC(=O)CC(C)=O, C7H8O2S

18
C7H8O2S
C -2.893 0.632 -1.388
H 0.561 0.704 -1.426
H 1.953 -1.570 1.196
H -3.131 -1.459 1.047
C 0.275 -0.205 1.152
C -2.375 -0.700 0.854
H 1.614 1.790 -0.545
O 3.015 -1.003 -0.984
C 1.607 0.912 -1.190
C 2.196 -0.274 -0.480
S -0.789 -1.575 0.773
C 1.733 -0.532 0.958
O -0.134 0.882 1.475
H 2.306 0.126 1.613
C -2.666 0.030 -0.371
H -2.323 -0.021 1.703
H 2.159 1.096 -2.106
H -3.108 1.166 -2.281

Vibrational wavenumbers, cm⁻¹: 32, 38, 49, 53, 163, 173, 193, 225, 309, 331, 361, 453, 475, 504, 528, 610, 652, 662, 715, 734, 794, 871, 893, 967, 1005, 1024, 1103, 1199, 1221, 1248, 1273, 1288, 1402, 1444, 1456, 1469, 1484, 1743, 1782, 2180, 3039, 3063, 3075, 3112, 3133, 3136, 3170, 3462
Zero-point energy: 348.7 kJ/mol
Entropy at 298.15 K (vibrations below 60 cm^-1 counted as 60): 450.2 J/(mol K)
Rotational constants (GHz): 1.760, 0.734, 0.647

### C#CCSC(=O)CC1CC1, C8H10OS

20
C8H10OS
S 0.083 -1.092 -1.197
C 2.195 -3.605 -2.857
H -0.122 2.335 1.398
H 2.453 -0.792 -1.306
H 0.112 0.599 3.175
C 0.060 0.630 -0.789
O 0.962 1.382 -1.072
H -0.851 -0.567 2.162
C -0.806 1.499 1.361
H -1.847 2.185 3.199
H -1.629 1.881 -0.590
C 1.979 -2.482 -2.479
H 2.394 -4.592 -3.193
H -2.801 1.009 2.189
C -1.832 1.408 2.450
C -0.661 0.461 2.436
H -1.896 0.238 0.010
H 1.680 -0.426 -2.846
C 1.703 -1.131 -2.017
C -1.177 1.058 -0.033

Vibrational wavenumbers, cm⁻¹: 18, 34, 63, 85, 118, 170, 214, 297, 314, 338, 377, 440, 512, 588, 651, 661, 736, 768, 778, 815, 847, 896, 910, 954, 973, 1007, 1052, 1054, 1080, 1142, 1173, 1177, 1202, 1226, 1264, 1267, 1321, 1419, 1462, 1471, 1479, 1520, 1741, 2182, 3042, 3079, 3096, 3132, 3143, 3148, 3182, 3230, 3243, 3465
Zero-point energy: 416.0 kJ/mol
Entropy at 298.15 K (vibrations below 60 cm^-1 counted as 60): 444.1 J/(mol K)
Rotational constants (GHz): 3.009, 0.496, 0.463

### C#CCSC(=O)CCC, C7H10OS

19
C7H10OS
H -3.411 -0.893 1.431
H 2.179 -0.374 -1.978
C -1.319 -1.179 1.915
C -2.456 -0.396 1.274
S 1.121 0.999 -0.331
H 0.818 -1.044 2.240
H 0.582 0.153 -2.501
C 1.505 0.478 -2.027
O 0.319 -1.498 -0.472
C 2.606 2.515 -3.334
H -1.491 -1.279 2.987
C 0.034 -0.509 1.699
C 2.108 1.588 -2.748
H 0.028 0.520 2.065
H -1.277 -2.185 1.499
H 3.046 3.326 -3.858
C 0.437 -0.530 0.242
H -2.305 -0.298 0.199
H -2.525 0.607 1.697

Vibrational wavenumbers, cm⁻¹: 16, 35, 80, 96, 134, 181, 220, 280, 314, 318, 388, 440, 504, 564, 652, 661, 711, 766, 812, 884, 896, 900, 972, 1023, 1070, 1095, 1147, 1176, 1246, 1266, 1297, 1373, 1388, 1423, 1462, 1470, 1494, 1509, 1512, 1740, 2182, 3037, 3041, 3057, 3080, 3087, 3097, 3118, 3122, 3132, 3464
Zero-point energy: 400.3 kJ/mol
Entropy at 298.15 K (vibrations below 60 cm^-1 counted as 60): 434.7 J/(mol K)
Rotational constants (GHz): 3.798, 0.589, 0.576

### C#CCSC(=O)CCN, C6H9NOS

18
C6H9NOS
H 1.370 -1.208 -1.786
C -0.122 0.008 0.300
H -0.982 1.947 0.424
N -3.086 0.344 0.100
H -4.068 0.216 0.297
H -2.283 -0.342 1.967
S 1.459 0.611 -0.234
C -2.346 0.553 1.341
H 2.060 -1.707 -0.244
O -0.484 -1.127 0.094
C 2.062 -0.923 -0.997
H -2.856 1.324 1.917
H 5.480 -0.331 -2.342
C 3.399 -0.699 -1.525
H -0.406 1.293 1.953
C 4.505 -0.499 -1.958
C -0.942 1.044 1.035
H -2.760 -0.505 -0.342

Vibrational wavenumbers, cm⁻¹: 21, 37, 83, 101, 150, 190, 258, 285, 311, 314, 428, 445, 512, 525, 651, 662, 728, 766, 862, 894, 898, 922, 971, 1022, 1065, 1123, 1177, 1195, 1231, 1267, 1354, 1385, 1431, 1450, 1464, 1508, 1659, 1736, 2183, 3012, 3046, 3081, 3090, 3099, 3134, 3466, 3512, 3598
Zero-point energy: 372.6 kJ/mol
Entropy at 298.15 K (vibrations below 60 cm^-1 counted as 60): 430.2 J/(mol K)
Rotational constants (GHz): 4.955, 0.562, 0.530

### C#CCSC(=O)CO, C5H6O2S

14
C5H6O2S
C 1.334 -0.233 -0.875
S 0.322 -0.600 0.590
H -1.729 0.826 2.181
O -3.208 1.269 0.814
H -2.921 1.679 -0.012
C 3.602 -1.607 -0.687
C -2.148 0.462 1.238
H 0.768 -0.514 -1.761
H -2.487 -0.564 1.398
H 4.507 -2.156 -0.611
C -1.036 0.451 0.207
H 1.514 0.838 -0.908
O -1.098 1.131 -0.792
C 2.579 -0.980 -0.783

Vibrational wavenumbers, cm⁻¹: 30, 49, 94, 104, 190, 277, 313, 348, 364, 443, 515, 524, 654, 666, 760, 814, 898, 970, 1007, 1025, 1144, 1178, 1260, 1269, 1310, 1453, 1465, 1500, 1728, 2185, 3025, 3064, 3082, 3136, 3465, 3744
Zero-point energy: 263.5 kJ/mol
Entropy at 298.15 K (vibrations below 60 cm^-1 counted as 60): 403.9 J/(mol K)
Rotational constants (GHz): 7.047, 0.740, 0.675

### C#CCSC(=O)CS(C)(=O)=O, C6H8O3S2

19
C6H8O3S2
H 2.749 1.701 -5.180
H -0.553 -2.234 -0.119
O -2.655 -2.232 1.601
H 1.009 2.033 -1.323
H 0.162 -1.997 1.497
H 2.504 1.161 -0.976
C -1.672 -0.092 2.701
H -1.215 -0.741 3.442
C 1.658 1.225 -1.656
C -0.352 -1.510 0.670
H -1.033 0.751 2.460
H -2.652 0.240 3.037
O -2.535 -0.151 0.247
S -1.980 -1.023 1.237
C 0.452 -0.325 0.183
S 0.726 -0.330 -1.547
C 2.091 1.422 -3.030
C 2.439 1.567 -4.173
O 0.858 0.535 0.931

Vibrational wavenumbers, cm⁻¹: 23, 46, 54, 79, 121, 158, 191, 214, 232, 273, 313, 336, 367, 438, 458, 495, 518, 585, 657, 670, 697, 751, 769, 797, 897, 914, 972, 983, 990, 1053, 1176, 1181, 1189, 1264, 1279, 1357, 1387, 1439, 1457, 1462, 1466, 1720, 2185, 3065, 3075, 3079, 3133, 3145, 3170, 3187, 3463
Zero-point energy: 352.5 kJ/mol
Entropy at 298.15 K (vibrations below 60 cm^-1 counted as 60): 474.0 J/(mol K)
Rotational constants (GHz): 2.408, 0.374, 0.358